Reaction enthalpies from bond strengths, calculated (gas phase, 298.15 K, bond dissociation enthalpies in kJ/mol, ±3 kJ/mol)

O=C(O)CC=Cc1ccccc1 + BrBr (bromine) → Brc1ccccc1 (bromobenzene) + O=C(O)CC=CBr; broken C-C in O=C(O)CC=Cc1ccccc1 488.3, Br-Br in BrBr (bromine) 192.5; formed C-Br in Brc1ccccc1 (bromobenzene) 343.3, C-Br in O=C(O)CC=CBr 340.1; ΔH 680.8 - 683.4 = -2.6 kJ/mol

O=C(O)Cc1cccc(C=Cc2cccs2)c1 + Cl (hydrogen chloride) → O=C(O)C(Cl)c1cccc(C=Cc2cccs2)c1 + [H][H] (hydrogen); broken C-H in O=C(O)Cc1cccc(C=Cc2cccs2)c1 355.1, Cl-H in Cl (hydrogen chloride) 431.1; formed C-Cl in O=C(O)C(Cl)c1cccc(C=Cc2cccs2)c1 271.8, H-H in [H][H] (hydrogen) 435.4; ΔH 786.2 - 707.2 = 79.0 kJ/mol

O=C(O)c1cccc(C=CC2CC2)c1 + F (hydrogen fluoride) → O=C(O)c1cccc(F)c1 + C=CC1CC1 (vinylcyclopropane); broken C-C in O=C(O)c1cccc(C=CC2CC2)c1 487.0, F-H in F (hydrogen fluoride) 570.3; formed C-F in O=C(O)c1cccc(F)c1 528.3, C-H in C=CC1CC1 (vinylcyclopropane) 461.5; ΔH 1057.3 - 989.8 = 67.5 kJ/mol